Computed tautomeric equilibria (gas phase, 298.15 K, from a machine-learned potential, ±0.5 kcal/mol)

tautomer A: tautomer B, ΔH (A to B) (kcal/mol), ΔG (A to B) (kcal/mol), B at equilibrium (%)
CC(C)(C)c1ccnc(S)c1: CC(C)(C)c1cc[nH]c(=S)c1, 0.9, 1.3, 10
CC(C)c1cc(-c2ccccc2)ccn1: CC(C)=C1C=C(c2ccccc2)C=CN1, 22.5, 21.3, <1
CC(C)c1cc(Br)ccn1: CC(C)=C1C=C(Br)C=CN1, 22.0, 20.8, <1
CC(C)c1cc(C(=O)O)ccn1: C=C(C)C1=CC(=C(O)O)C=CN1, 46.0, 45.4, <1
CC(C)c1cc(C(=O)O)ccn1: C=C(C)C1=CC(C(=O)O)C=CN1, 30.2, 29.9, <1
CC(C)c1cc(C(=O)O)ccn1: CC(C)=C1C=C(C(=O)O)C=CN1, 20.3, 19.2, <1
CC(C)c1cc(C2CC2)ccn1: CC(C)=C1C=C(C2CC2)C=CN1, 23.6, 22.2, <1
CC(C)c1cc(CN)ccn1: CC(C)=C1C=C(CN)C=CN1, 22.0, 21.0, <1
CC(C)c1cc(Cl)ccn1: CC(C)=C1C=C(Cl)C=CN1, 22.1, 20.9, <1
CC(C)c1cc(F)ccn1: CC(C)=C1C=C(F)C=CN1, 22.7, 21.6, <1
CC(C)c1cc(N(C)C)ccn1: CC(C)=C1C=C(N(C)C)C=CN1, 24.1, 23.2, <1
CC(C)c1cc(N)ccn1: CC(C)C1=NC=CC(=N)C1, 26.7, 26.4, <1
CC(C)c1cc(N)ccn1: CC(C)=C1C=C(N)CC=N1, 26.0, 24.8, <1
CC(C)c1cc(N)ccn1: CC(C)=C1C=C(N)C=CN1, 24.3, 23.0, <1
CC(C)c1cc(S(C)(=O)=O)ccn1: CC(C)=C1C=C(S(C)(=O)=O)C=CN1, 19.6, 18.5, <1
CC(C)c1ccnc(C(C)C)c1: CC(C)=C1C=C(C(C)C)C=CN1, 22.5, 21.4, <1